Calculated geometry (gas phase, Å, at the energy minimum):

18
C5H9BrFNO
H -1.46 0.25 -0.61
C 0.58 -0.43 -0.69
H 0.06 1.94 3.08
H 1.79 1.76 2.80
H 1.13 -1.33 -0.97
F -0.44 -1.84 -2.95
H 0.82 0.34 3.22
C 0.82 1.28 2.67
H 0.93 0.40 -1.29
C -1.19 -0.80 -2.44
N 0.86 -0.13 0.69
C -0.90 -0.62 -0.97
H -2.24 -1.01 -2.62
H 1.03 -0.89 1.33
H -0.89 0.11 -2.97
Br -1.59 -2.14 0.04
O 0.14 2.00 0.49
C 0.56 1.10 1.20
SMILES: CC(=O)NC[C@H](Br)CF